Proton affinities (computed, isolated molecules, 298.15 K, machine-learned potential, ±2 kJ/mol):

**COOC**

ion formed	atom	proton affinity (kJ/mol)
CO[OH+]C	O	752.7

**CCN(O)c1ncncn1**

ion formed	atom	proton affinity (kJ/mol)
CCN(O)c1nc[nH+]cn1	N	930.6
CCN(O)c1ncnc[nH+]1	N	905.6
CC[NH+](O)c1ncncn1	N	851.0

**CC(C)(C)N1CCC(S(C)(=O)=O)C1**

ion formed	atom	proton affinity (kJ/mol)
CC(C)(C)[NH+]1CCC(S(C)(=O)=O)C1	N	989.8

**C=CC1CC([N+](=O)[O-])CO1**

ion formed	atom	proton affinity (kJ/mol)
C=CC1CC([N+](=O)[O-])C[OH+]1	O	815.7

**CC(=O)NCC(=O)C=CCC=O**

ion formed	atom	proton affinity (kJ/mol)
CC(=[OH+])NCC(=O)C=CCC=O	O	920.4

**CS(=O)(=O)c1ccncc1C(N)=O**

ion formed	atom	proton affinity (kJ/mol)
CS(=O)(=O)c1cc[nH+]cc1C(N)=O	N	895.0
CS(=O)(=O)c1ccncc1C(N)=[OH+]	O	882.1

**C=CN1CCC(C(=O)OC)C1**

ion formed	atom	proton affinity (kJ/mol)
C=C[NH+]1CCC(C(=O)OC)C1	N	955.6

**N#Cc1ccc(CC(C(=O)O)c2cccs2)cc1**

ion formed	atom	proton affinity (kJ/mol)
[NH+]#Cc1ccc(CC(C(=O)O)c2cccs2)cc1	N	831.9
N#Cc1ccc(CC(C(O)=[OH+])c2cccs2)cc1	O	822.6

**NCc1ccc(CO)s1**

ion formed	atom	proton affinity (kJ/mol)
[NH3+]Cc1ccc(CO)s1	N	921.9